Bond strengths, calculated (gas phase, 298.15 K, from a machine-learned potential, ±0.5 kcal/mol)

NC=CC=CO:

| bond | radicals formed | bond dissociation enthalpy (kcal/mol) |
| --- | --- | --- |
| C-C | [CH]=CN + [CH]=CO | 121.6 |
| C-O | [CH]=CC=CN + hydroxyl radical, [OH] | 112.3 |
| C-H | N[C]=CC=CO + hydrogen atom, [H] | 110.4 |
| C-H | NC=CC=[C]O + hydrogen atom, [H] | 109.0 |
| C-N | amino radical, [NH2] + [CH]=CC=CO | 105.7 |
| C-H | NC=[C]C=CO + hydrogen atom, [H] | 103.8 |
| C-H | NC=C[C]=CO + hydrogen atom, [H] | 102.5 |
| N-H | [NH]C=CC=CO + hydrogen atom, [H] | 73.4 |
| O-H | NC=CC=C[O] + hydrogen atom, [H] | 73.2 |

CNC(=O)c1cccc(C)c1:

| bond | radicals formed | bond dissociation enthalpy (kcal/mol) |
| --- | --- | --- |
| C-H | CNC(=O)c1cc[c]c(C)c1 + hydrogen atom, [H] | 112.7 |
| C-H | CNC(=O)c1c[c]cc(C)c1 + hydrogen atom, [H] | 112.6 |
| C-H | CNC(=O)c1[c]ccc(C)c1 + hydrogen atom, [H] | 110.9 |
| C-H | CNC(=O)c1[c]c(C)ccc1 + hydrogen atom, [H] | 110.6 |
| N-H | C[N]C(=O)c1cccc(C)c1 + hydrogen atom, [H] | 105.7 |
| C-C | CNC(=O)c1c[c]ccc1 + methyl radical, [CH3] | 103.5 |
| C-C | CN[C]=O + Cc1c[c]ccc1 | 101.0 |
| C-N | C[NH] + Cc1cccc([C]=O)c1 | 95.9 |
| C-H | [CH2]NC(=O)c1cccc(C)c1 + hydrogen atom, [H] | 93.3 |
| C-N | methyl radical, [CH3] + Cc1cccc(C([NH])=O)c1 | 93.1 |
| C-H | [CH2]c1cccc(C(=O)NC)c1 + hydrogen atom, [H] | 89.8 |